Computed positions (Å) and forces (eV/Å, ±0.009), a distorted molecule. Atoms in the order of the SMILES, hydrogens last

CN(/C=C\N)Cc1ccc(C#N)cc1:

Energy above the relaxed shape: 1.349 eV

27
positions, forces
C 0.149 -2.351 -0.435 0.784 -0.973 -4.405
N -0.261 -1.185 -1.188 0.628 1.736 3.258
C -0.892 -1.440 -2.356 -1.900 -0.872 -4.357
C -0.967 -0.589 -3.446 1.172 -0.266 2.437
N -0.408 0.705 -3.293 2.547 1.265 -0.123
C -1.066 -0.308 -0.287 0.690 -0.789 -0.237
C -0.264 0.394 0.809 -0.639 -1.662 -1.559
C -0.952 0.655 1.968 3.726 1.448 0.255
C -0.218 1.299 2.956 0.073 0.562 0.882
C 1.144 1.625 2.774 -1.968 0.252 2.016
C 1.832 2.304 3.854 -1.037 -1.237 -2.066
N 2.406 2.847 4.678 0.966 0.963 1.522
C 1.761 1.289 1.606 1.562 1.224 1.970
C 1.099 0.686 0.648 -1.724 -1.906 -3.827
H 0.688 -2.129 0.409 1.322 0.791 1.864
H -0.689 -2.942 -0.183 -1.062 -0.981 0.350
H 0.803 -2.890 -1.200 -0.690 0.086 1.479
H -1.387 -2.413 -2.524 0.268 0.291 0.376
H -1.484 -0.832 -4.387 0.324 0.196 0.796
H -0.064 1.113 -4.191 -0.629 -0.553 1.092
H 0.447 0.824 -2.580 -2.706 -1.019 -1.921
H -1.932 -0.896 0.128 0.672 0.598 -0.151
H -1.416 0.421 -0.964 -0.911 1.100 -0.487
H -1.939 0.456 2.075 -2.760 -0.708 0.339
H -0.707 1.583 3.885 0.192 -0.067 -0.118
H 2.772 1.521 1.560 1.686 0.292 -0.509
H 1.590 0.406 -0.322 -0.586 0.231 1.124